## Molecules in contact (calculated, isolated molecules, best geometry found, against the relaxed molecules far apart, from a machine-learned potential, ±0.1 kcal/mol)

pair                                   binding energy (kcal/mol)
O=C(O)CC=S with CC(=O)O (acetic acid)  7.6